# Proton affinities (computed, gas phase, 298.15 K, ±0.02 eV)

## CNc1cc(N)on1

{"ion_formed": "CNc1cc(N)o[nH+]1", "atom": "N", "proton_affinity_ev": 9.874}
{"ion_formed": "CNc1cc([NH3+])on1", "atom": "N", "proton_affinity_ev": 8.544}

## N#CNC(C(=O)O)c1ccc(C#N)cc1

{"ion_formed": "N#Cc1ccc(C(NC#[NH+])C(=O)O)cc1", "atom": "N", "proton_affinity_ev": 8.614}
{"ion_formed": "N#CNC(C(=O)O)c1ccc(C#[NH+])cc1", "atom": "N", "proton_affinity_ev": 8.343}
{"ion_formed": "N#CNC(C(O)=[OH+])c1ccc(C#N)cc1", "atom": "O", "proton_affinity_ev": 7.904}
{"ion_formed": "N#C[NH2+]C(C(=O)O)c1ccc(C#N)cc1", "atom": "N", "proton_affinity_ev": 7.870}
{"ion_formed": "N#CNC(C(=O)[OH2+])c1ccc(C#N)cc1", "atom": "O", "proton_affinity_ev": 7.143}

## CC(C)(C)CNS(=O)(=O)c1cccc(S)c1

{"ion_formed": "CC(C)(C)CNS(=O)(=[OH+])c1cccc(S)c1", "atom": "O", "proton_affinity_ev": 8.701}
{"ion_formed": "CC(C)(C)CNS(=O)(=O)c1cccc([SH2+])c1", "atom": "S", "proton_affinity_ev": 8.031}

## NCC(Nc1ccc2c(c1)NCC(C=O)C2)C(F)(F)F

{"ion_formed": "NCC(Nc1ccc2c(c1)[NH2+]CC(C=O)C2)C(F)(F)F", "atom": "N", "proton_affinity_ev": 9.937}
{"ion_formed": "[NH3+]CC(Nc1ccc2c(c1)NCC(C=O)C2)C(F)(F)F", "atom": "N", "proton_affinity_ev": 9.802}
{"ion_formed": "NCC([NH2+]c1ccc2c(c1)NCC(C=O)C2)C(F)(F)F", "atom": "N", "proton_affinity_ev": 9.687}

## CC(CN(C)C)C1CC1

{"ion_formed": "CC(C[NH+](C)C)C1CC1", "atom": "N", "proton_affinity_ev": 10.183}

## C=C(C(C)=O)C1CO1

{"ion_formed": "C=C(C(C)=[OH+])C1CO1", "atom": "O", "proton_affinity_ev": 9.008}